Geometry, computed (gas phase, Å, at the energy minimum)

31
C12H14N4O
H -2.8103 -0.8007 -2.6045
C 2.4497 0.8016 -2.5106
C -0.9543 0.1700 1.6132
C 2.9103 -0.3540 -1.7142
C -0.8404 1.6156 2.1085
C -1.9805 -0.3861 -2.0496
C 0.1248 0.6744 -0.6075
H 0.2679 -0.6494 3.2020
N 1.2639 1.2195 -2.6896
H -2.3362 -1.4867 1.9136
H -0.8648 0.1677 -3.8109
H 3.2657 1.3209 -3.0007
H -1.6929 2.2066 1.7735
N 4.1414 -1.7191 -0.6801
C -0.8995 0.1471 -2.7313
C -0.9683 0.1521 0.0885
N 4.1437 -0.5062 -1.3308
C 0.1709 0.6521 -1.9964
H -2.8791 -0.8032 -0.1589
C -2.2204 -0.4429 2.2057
C 0.2511 -0.6364 2.1114
C -2.0171 -0.3856 -0.6560
H 1.1916 -0.2059 1.7674
O 2.1333 -1.3708 -1.3770
H 0.0673 2.0956 1.7446
H 0.2017 -1.6656 1.7549
H 0.9579 1.1097 -0.0701
H -0.8162 1.6339 3.1989
H -2.1623 -0.4056 3.2935
H -3.1123 0.1043 1.8997
N 3.0136 -2.2526 -0.6871
SMILES: CC(C)(C)c1cccc(/N=C\c2nnno2)c1

45
C16H24N2O3
C -1.1182 0.3248 1.8701
H -0.7714 -0.1394 -5.6985
H 1.2324 -1.5845 5.3191
N -0.4651 0.2314 0.6843
C -2.7321 -0.6838 -2.1045
H 1.1664 -2.5770 -3.6092
C 0.8463 1.6957 2.7563
H 2.5014 1.8349 1.7219
H -0.5060 -1.8588 -5.3768
C -0.2096 0.6344 3.0736
C -0.5725 1.1039 5.4393
H 1.2176 -0.9994 2.8625
H 1.7444 0.0860 5.0420
H 2.1306 -1.3740 -2.7529
H -2.1754 -0.9888 -4.1428
H 0.2715 1.7910 5.5681
H 0.7550 -0.8983 -6.1470
H 0.9672 0.0424 -1.4183
C 0.4074 -0.7045 3.5286
C 1.2647 0.8364 -4.1560
C -0.9878 -0.1051 -0.5778
H 0.5272 0.4215 0.7192
C 1.6296 -1.5939 -3.6951
H 0.3519 2.5389 2.2712
O 1.8657 1.1448 1.9172
H 2.0212 0.8085 -4.9418
H 1.2878 2.0462 3.6896
C 0.9005 -0.6124 4.9621
H -3.7761 -0.8893 -2.2968
O -2.3114 0.1319 2.0282
H -1.9915 0.7923 4.0013
H -1.3633 1.3836 6.1286
C -1.8209 -0.7403 -3.1544
H 2.3880 -1.6374 -4.4783
C -0.0754 -0.1641 -1.6306
C -0.0308 -0.8779 -5.3915
C 0.5806 -0.5299 -4.0367
N -1.0738 1.2112 4.0977
C -2.3380 -0.3685 -0.8114
C -0.4689 -0.4796 -2.9306
H -3.0457 -0.3244 -0.0021
H 0.5384 1.6104 -4.4046
H 1.7565 1.1208 -3.2262
H -0.3728 -1.4663 3.4844
O -0.1458 -0.1933 5.8186
SMILES: CC(C)(C)c1cccc(NC(=O)[C@]2(CO)CCOCN2)c1

42
C16H20N4O2
H -0.6851 3.8881 -0.4179
H 0.7788 3.3720 -3.0153
H -0.1578 -4.8995 -0.5081
H -0.5373 1.4349 -3.2612
H 1.4363 -3.5150 0.7199
C 0.0008 0.7895 0.8063
H 2.7214 2.4405 -0.2882
C 0.4887 0.3253 2.0352
C -1.1449 -3.1198 -0.3638
H -1.3938 3.4652 -1.9803
H -1.0935 0.4563 -1.9100
C 1.8090 0.5882 2.3862
H 1.9667 -3.4274 -0.9842
C 0.1947 2.1410 -1.3611
C 1.2354 2.9757 -2.1086
C 0.7660 1.5823 -0.0562
C -0.2438 1.0093 -2.3003
O 0.3139 -1.2607 3.7432
N 0.7316 -1.8250 -0.3763
C -0.6513 -1.8189 -0.1277
C -1.5767 -0.8521 0.2016
C -3.2778 -2.5480 0.0139
C 2.0816 1.8431 0.3408
H 0.0759 -0.9741 4.6281
H -4.3128 -2.8538 0.0715
C -2.9282 -1.2408 0.2688
H 2.0982 2.3782 -2.4041
N -0.3887 -0.3417 2.9130
H -1.0740 -0.8942 2.4133
O -1.3104 0.4664 0.4789
H 1.5820 3.8212 -1.5142
H 0.5716 0.3061 -2.4701
H -1.7943 2.5169 -0.5446
C 1.1423 -3.2332 -0.3025
H 3.6244 1.5475 1.7948
C -0.9970 3.0557 -1.0499
H -3.6712 -0.5022 0.5297
H 2.1967 0.2020 3.3152
C 2.5976 1.3401 1.5290
H 1.2873 -1.1979 0.1858
N -2.3913 -3.5202 -0.3029
N -0.0711 -3.9211 -0.7279
SMILES: CC(C)(C)c1cccc(NO)c1Oc1ccnc2c1NCN2

36
C15H15N5O
H 1.7483 -0.6907 4.1646
H -0.9442 3.3778 -0.2869
C 1.2435 -0.5727 3.2164
C -0.0472 -1.3975 1.4289
C -1.2973 -2.2517 -0.3638
O -0.7090 -2.4592 0.8619
C 0.6097 0.7910 1.3448
H 0.6816 1.0116 -1.3617
H 2.3686 2.9776 1.3578
C 0.8761 -1.9909 -1.6364
N -0.0455 -0.2524 0.7944
C 1.3124 3.2107 1.2198
C -0.8940 2.4760 0.3242
C 0.5690 2.0719 0.5301
H 0.8774 3.4442 2.1921
C -2.6253 -2.0014 -2.7480
H 1.5157 -2.1052 -0.7710
H 1.2485 4.1069 0.6031
H 1.7896 1.4948 2.9968
H -1.4444 1.6828 -0.1783
N 0.7347 -1.6335 -3.9253
N -3.3251 -2.2036 -1.6567
H 0.5249 -2.6150 3.1105
H 1.1877 2.7039 -1.4420
N 1.4795 -1.7949 -2.7791
H -1.3800 2.6818 1.2786
C 1.2143 1.8001 -0.8327
H -3.1520 -1.8946 -3.6872
C 0.5766 -1.6402 2.6517
C -2.6608 -2.3229 -0.4771
C -1.2126 -1.9202 -2.7349
H -3.2643 -2.4817 0.4057
C 1.2661 0.6604 2.5599
N -0.5468 -1.7012 -3.9109
H 2.2553 1.4947 -0.7200
C -0.5312 -2.0569 -1.5292
SMILES: CC(C)(C)c1cccc(Oc2cncc3nnncc23)n1

43
C15H23NO3S
O -1.2084 2.1597 1.9392
H -2.5246 -2.3338 -2.1235
H 1.6957 3.0315 1.8018
C -2.3294 -1.4228 -1.5778
C 1.8266 2.0526 1.3322
C -1.5313 -1.4517 -0.4349
H 2.3574 3.7053 -0.7706
H 0.4616 1.3162 2.4693
C -1.3160 -0.2447 0.2383
C -1.8672 0.9374 -0.2377
C -2.6636 0.9610 -1.3803
H -0.2285 3.3629 -0.9992
C -0.8831 -2.7219 0.1027
C -2.8952 -0.2349 -2.0411
H -0.9442 -3.9019 1.9135
H -0.8157 -3.7962 -1.7911
H 3.5916 0.8191 1.4234
N -0.0545 2.9499 -0.0921
C -1.1854 -3.9337 -0.7744
H 3.4091 0.8456 -0.9363
H -1.1815 -2.1775 2.1947
H 1.0336 -2.3205 -0.8396
H 4.3832 2.3040 -0.8371
C 2.2223 2.6383 -0.9652
H -0.6931 -4.8115 -0.3566
H 3.9347 2.5389 1.4988
H -3.0969 1.8912 -1.7179
H -2.2548 -4.1419 -0.8191
C 3.4498 1.8499 -0.5130
H 0.9163 -1.6994 0.8113
C 3.3102 1.7885 1.0180
H -0.7104 -0.2179 1.1331
H 1.1141 -3.4303 0.5341
O -2.4369 3.4319 0.1876
H -2.4888 -3.1426 1.5055
H 1.9815 2.5096 -2.0205
C -1.4082 -2.9984 1.5157
H 0.9011 1.0698 -0.3343
C 0.6372 -2.5248 0.1562
H -3.5197 -0.2492 -2.9231
O 1.3421 1.0376 2.1895
S -1.4697 2.4549 0.5626
C 1.1387 2.1001 -0.0421
SMILES: CC(C)(C)c1cccc(S(=O)(=O)N[C@H]2CCC[C@@H]2O)c1

45
C16H25N3Si
H 4.0539 1.6707 0.4435
H 2.3960 2.1929 0.7124
C 2.4539 -0.4560 2.4775
C -3.1743 0.6251 -0.4393
C -0.2168 2.1847 3.2970
H -1.3230 2.0354 -1.9220
Si 2.6013 -0.2966 0.6208
H 4.9642 -0.9545 0.4811
C -0.9242 0.3765 2.2489
C 3.0142 1.4738 0.1734
H 0.0838 -3.8098 -1.8157
C -2.3992 0.1574 -1.6764
H 1.9939 -2.8532 -0.5988
H 3.9549 -2.3927 0.4265
H -1.4083 1.0490 -3.3909
N 0.1037 2.3779 2.0351
H -4.2139 0.0106 -2.8070
C -0.3330 1.2562 1.3784
H 0.5598 1.7634 -0.3160
H -1.8785 -2.4525 -2.2906
C -1.0744 -2.0118 -1.7234
H 4.1355 -1.3885 -1.0144
C 1.0651 -0.9345 -0.2836
C 4.0392 -1.3648 0.0719
N -0.8371 0.9988 3.4808
C -1.1753 -0.6851 -1.2891
H -2.9192 -0.9817 -3.4700
C 1.1131 -2.2476 -0.7647
H 3.4320 -0.2902 2.9347
H 2.9194 1.6550 -0.8992
C -1.9551 1.3713 -2.5036
C -0.0957 -0.1773 -0.5385
H -1.1694 0.6324 4.3525
C 0.0434 -2.7894 -1.4595
H -3.4860 -0.2295 0.1638
N -0.1808 1.1541 -0.0015
H -1.3620 -0.5939 2.1136
H -0.0218 2.8700 4.1026
H 2.1173 -1.4551 2.7585
H -2.8331 1.9310 -2.8311
C -3.3792 -0.6386 -2.5429
H -2.5837 1.2914 0.1809
H 1.7574 0.2699 2.8950
H -3.7852 -1.5016 -2.0139
H -4.0729 1.1574 -0.7566
SMILES: CC(C)(C)c1cccc([Si](C)(C)C)c1Nc1c[nH]cn1